## Conformers of CC(C)(C)c1ccc(-c2ccccc2)cn1 (calculated, isolated molecules, atoms numbered as in the SMILES, hydrogens last, from a machine-learned potential, ±0.1 kcal/mol)

conformer: shape | energy above the lowest (kcal/mol)
1: C1-C2-C5-C6 1°; C7-C8-C9-C10 39° | 0.00
2: C1-C2-C5-C6 -48°; C7-C8-C9-C10 -141° | 0.98